## Bond strengths, calculated (isolated molecules, 298.15 K, ±2 kJ/mol)

### N#CCNC(=O)OCC(=O)O

bond	radicals formed	bond dissociation enthalpy (kJ/mol)
O-H	N#CCNC(=O)OCC([O])=O + [H]	467.7
N-H	N#CC[N]C(=O)OCC(=O)O + [H]	463.1
C-C	[C]#N + [CH2]NC(=O)OCC(=O)O	462.1
C-O	N#CCNC(=O)OC[C]=O + [OH]	457.9
C-N	N#CC[NH] + O=[C]OCC(=O)O	431.8
C-O	N#CCN[C]=O + [O]CC(=O)O	425.4
C-H	N#CCNC(=O)O[CH]C(=O)O + [H]	389.6
C-C	[CH2]OC(=O)NCC#N + O=[C]O	377.4
C-N	[CH2]C#N + [NH]C(=O)OCC(=O)O	358.3
C-H	N#C[CH]NC(=O)OCC(=O)O + [H]	356.4
C-O	N#CCNC([O])=O + [CH2]C(=O)O	355.4

### C(=Cc1ccco1)c1ccccc1

bond	radicals formed	bond dissociation enthalpy (kJ/mol)
C-C	[CH]=Cc1ccccc1 + [c]1ccco1	533.8
C-H	[c]1ccoc1C=Cc1ccccc1 + [H]	501.9
C-H	[c]1coc(C=Cc2ccccc2)c1 + [H]	501.6
C-H	[c]1ccc(C=Cc2ccccc2)o1 + [H]	500.9
C-C	[CH]=Cc1ccco1 + [c]1ccccc1	498.1
C-H	[c]1ccc(C=Cc2ccco2)cc1 + [H]	472.7
C-H	[c]1cccc(C=Cc2ccco2)c1 + [H]	470.5
C-H	[c]1ccccc1C=Cc1ccco1 + [H]	468.0
C-H	[C](=Cc1ccco1)c1ccccc1 + [H]	444.3
C-H	[C](=Cc1ccccc1)c1ccco1 + [H]	439.0

### CS(=O)CC=NO

bond	radicals formed	bond dissociation enthalpy (kJ/mol)
C-H	CS(=O)C[C]=NO + [H]	436.8
C-H	[CH2]S(=O)CC=NO + [H]	426.8
C-C	[CH2]S(C)=O + [CH]=NO	405.1
C-H	CS(=O)[CH]C=NO + [H]	363.1
O-H	CS(=O)CC=N[O] + [H]	352.9
N-O	CS(=O)CC=[N] + [OH]	260.2
C-S	[CH3] + O=[S]CC=NO	233.5
C-S	C[S]=O + [CH2]C=NO	165.3

### CCC=CC(=O)CC(C)=O

bond	radicals formed	bond dissociation enthalpy (kJ/mol)
C-H	CCC=[C]C(=O)CC(C)=O + [H]	467.2
C-H	CC[C]=CC(=O)CC(C)=O + [H]	452.4
C-H	[CH2]CC=CC(=O)CC(C)=O + [H]	426.8
C-C	[CH2]C + [CH]=CC(=O)CC(C)=O	425.4
C-C	[CH]=CCC + CC(=O)C[C]=O	413.5
C-H	[CH2]C(=O)CC(=O)C=CCC + [H]	401.8
C-H	CCC=CC(=O)[CH]C(C)=O + [H]	388.1
C-C	CCC=CC(=O)C[C]=O + [CH3]	360.3
C-H	C[CH]C=CC(=O)CC(C)=O + [H]	344.1
C-C	[CH2]C(=O)C=CCC + C[C]=O	325.1
C-C	CCC=C[C]=O + [CH2]C(C)=O	323.8
C-C	[CH3] + [CH2]C=CC(=O)CC(C)=O	305.8

### CC(CBr)C(C)(C)C

bond	radicals formed	bond dissociation enthalpy (kJ/mol)
C-H	[CH2]C(C)(C)C(C)CBr + [H]	423.9
C-H	[CH2]C(CBr)C(C)(C)C + [H]	423.8
C-H	CC([CH]Br)C(C)(C)C + [H]	410.4
C-H	C[C](CBr)C(C)(C)C + [H]	383.4
C-C	C[CH]C(C)(C)C + [CH2]Br	363.5
C-C	C[C](C)C(C)CBr + [CH3]	356.3
C-C	[CH3] + CC(C)(C)[CH]CBr	347.3
C-C	C[CH]CBr + C[C](C)C	331.3
C-Br	[CH2]C(C)C(C)(C)C + [Br]	295.8

### O=C1C=C(Cl)C(=O)O1

bond	radicals formed	bond dissociation enthalpy (kJ/mol)
C-H	O=C1[C]=C(Cl)C(=O)O1 + [H]	504.9
C-Cl	O=C1[C]=CC(=O)O1 + [Cl]	417.7

### CC(N)(O)c1ccc(F)cc1

bond	radicals formed	bond dissociation enthalpy (kJ/mol)
C-F	CC(N)(O)c1cc[c]cc1 + [F]	530.3
C-H	CC(N)(O)c1c[c]c(F)cc1 + [H]	481.0
C-H	CC(N)(O)c1[c]cc(F)cc1 + [H]	473.6
O-H	CC(N)([O])c1ccc(F)cc1 + [H]	441.7
N-H	CC([NH])(O)c1ccc(F)cc1 + [H]	431.1
C-H	[CH2]C(N)(O)c1ccc(F)cc1 + [H]	430.4
C-C	C[C](N)O + Fc1cc[c]cc1	415.1
C-O	C[C](N)c1ccc(F)cc1 + [OH]	353.9
C-N	C[C](O)c1ccc(F)cc1 + [NH2]	326.5
C-C	[CH3] + N[C](O)c1ccc(F)cc1	318.2

### O=C(O)C=C(O)CCl

bond	radicals formed	bond dissociation enthalpy (kJ/mol)
C-O	O=C(O)C=[C]CCl + [OH]	498.1
C-H	O=C(O)[C]=C(O)CCl + [H]	495.8
C-C	O=[C]O + [CH]=C(O)CCl	486.8
O-H	[O]C(=O)C=C(O)CCl + [H]	474.3
C-O	O=[C]C=C(O)CCl + [OH]	471.1
C-C	O=C(O)C=[C]O + [CH2]Cl	419.4
O-H	[O]C(=CC(=O)O)CCl + [H]	402.9
C-H	O=C(O)C=C(O)[CH]Cl + [H]	366.4
C-Cl	[CH2]C(O)=CC(=O)O + [Cl]	296.2